Effects of one substituent (computed, gas phase)

Length of the C:N bond:

| substituent | molecule | length of the C:N bond (Å) |
| --- | --- | --- |
| cyclopropyl | FC(F)(F)c1cc(C2CC2)no1 | 1.311 |
| isopropenyl | C=C(C)c1cc(C(F)(F)F)on1 | 1.314 |
| fluoro | Fc1cc(C(F)(F)F)on1 | 1.301 |
| mercapto | FC(F)(F)c1cc(S)no1 | 1.310 |
| methylthio | CSc1cc(C(F)(F)F)on1 | 1.312 |
| trifluoromethyl | FC(F)(F)c1cc(C(F)(F)F)on1 | 1.307 |
| methoxycarbonyl | COC(=O)c1cc(C(F)(F)F)on1 | 1.311 |
| aminomethyl | NCc1cc(C(F)(F)F)on1 | 1.308 |
| benzyl | FC(F)(F)c1cc(Cc2ccccc2)no1 | 1.309 |
| H | FC(F)(F)c1ccno1 | 1.307 |
| acetyl | CC(=O)c1cc(C(F)(F)F)on1 | 1.311 |
| formyl | O=Cc1cc(C(F)(F)F)on1 | 1.312 |

Length of the C=O bond:

| substituent | molecule | length of the C=O bond (Å) |
| --- | --- | --- |
| methoxycarbonyl | COC(=O)COC(=O)CC(=O)O | 1.199 |
| dimethylamino | CN(C)COC(=O)CC(=O)O | 1.216 |
| acetamido | CC(=O)NCOC(=O)CC(=O)O | 1.205 |
| fluoro | O=C(O)CC(=O)OCF | 1.196 |
| methoxy | COCOC(=O)CC(=O)O | 1.199 |
| cyclopropyl | O=C(O)CC(=O)OCC1CC1 | 1.215 |
| amino | NCOC(=O)CC(=O)O | 1.216 |
| ethynyl | C#CCOC(=O)CC(=O)O | 1.211 |
| aminomethyl | NCCOC(=O)CC(=O)O | 1.204 |
| carbamoyl | NC(=O)COC(=O)CC(=O)O | 1.200 |
| chloro | O=C(O)CC(=O)OCCl | 1.196 |
| methylsulfonyl | CS(=O)(=O)COC(=O)CC(=O)O | 1.199 |